Calculated positions (Å), relaxed molecules. Atoms in no particular order

28
C8H15NO3S
H 0.681 3.974 -0.064
H -2.382 -1.386 -0.233
H -0.562 -0.299 2.293
H 1.713 0.272 2.320
H 2.307 3.240 -0.185
N 0.315 -1.114 0.555
H -1.095 -1.909 1.840
C -0.269 -1.934 -0.502
H 0.899 2.400 -0.903
H -2.379 0.440 -1.923
S 0.933 2.257 1.446
C 1.214 -0.171 0.210
C -1.595 -1.409 -0.976
O -0.473 1.979 1.540
C -1.608 -0.310 -1.998
H -0.647 0.042 -2.341
H 0.491 -1.711 2.578
C -2.016 -1.705 -2.387
C -0.231 -1.256 1.899
H 2.824 0.910 1.088
C 1.785 0.693 1.319
O 1.591 0.022 -0.940
H -1.332 -2.274 -3.000
H -0.369 -2.950 -0.116
H 0.437 -1.949 -1.330
H -3.062 -1.898 -2.573
O 1.582 3.004 2.481
C 1.244 3.043 -0.099

SMILES: CN(CC1CC1)C(=O)CS(C)(=O)=O

22
C10H10OS
H -1.262 3.531 3.886
H -2.126 2.089 3.312
H 1.660 -2.817 -4.042
C 0.078 2.173 -0.009
H 2.411 -4.201 -1.890
O -0.652 2.886 2.088
H -0.005 -3.367 -3.928
C -0.428 1.841 1.250
C 0.341 1.183 -0.935
C 0.104 -0.165 -0.628
H 0.255 3.215 -0.238
C 0.596 -2.064 -2.393
H -1.056 0.227 2.537
C 0.882 -3.123 -3.345
C -0.401 -0.483 0.631
H -0.460 1.946 3.928
H 0.732 1.444 -1.908
C -1.154 2.581 3.374
H -0.587 -1.518 0.878
S 1.362 -4.694 -2.556
C -0.668 0.509 1.571
C 0.376 -1.191 -1.585

SMILES: COc1ccc(C#CCS)cc1

7
C2H3ClO
C 0.432 0.302 -0.623
H -1.359 -0.166 0.410
H 0.049 -1.074 0.940
Cl 0.153 -0.863 -1.955
H -0.106 0.647 1.395
O 1.124 1.247 -0.789
C -0.294 -0.092 0.623

SMILES: CC(=O)Cl

25
C10H12O3
C 0.815 -1.358 -0.536
H 2.534 -1.265 -1.831
H -2.674 -0.074 0.011
H 4.349 2.754 -1.935
C 1.296 1.336 -0.061
C -1.210 -1.336 0.975
H 2.639 3.156 -1.670
H -1.393 -0.921 1.966
H -2.330 -1.587 -0.857
H 1.464 2.382 0.140
C -2.452 -1.133 0.123
O -3.912 -0.043 2.087
H -5.061 -1.718 2.036
H 0.639 -2.410 -0.723
O 3.189 1.157 -1.582
C 0.231 0.683 0.559
C 2.122 0.625 -0.926
H 3.675 2.708 -0.292
H -0.407 1.242 1.232
C 1.878 -0.728 -1.161
H -1.028 -2.406 1.086
O -3.595 -1.798 0.698
C -4.217 -1.127 1.671
C 3.468 2.523 -1.347
C -0.026 -0.664 0.337

SMILES: COc1ccc(CCOC=O)cc1